# Electron affinities of radicals (computed, isolated molecules, 298.15 K, from a machine-learned potential, ±2 kJ/mol)

radical: anion, electron affinity (kJ/mol)
C#CC1CCC(OC)C[N]1: C#CC1CCC(OC)C[N-]1, 122
[C]#CC1CCC(OC)CN1: [C-]#CC1CCC(OC)CN1, 303
[C]#CC1CCC(P(C)C)C2SCOCC12: [C-]#CC1CCC(P(C)C)C2SCOCC12, 319